Electron affinities of radicals, computed (isolated molecules, 298.15 K, from a machine-learned potential, ±1.8 kJ/mol)

{"radical": "[CH2]S(=O)CC1CC1", "anion": "[CH2-]S(=O)CC1CC1", "electron_affinity_kj_per_mol": 169.5}
{"radical": "CS(=O)[CH]C1CC1", "anion": "CS(=O)[CH-]C1CC1", "electron_affinity_kj_per_mol": 147.9}